**Conformers, calculated (isolated molecules, atoms numbered as in the SMILES, hydrogens last, ±0.1 kcal/mol)**

**CN(C)[C@H]1C(=O)N[C@H]1CO**

conformer	shape	ΔE (kcal/mol)
1	C1-N2-C4-C5 -179°; N7-C8-C9-O10 54°; C8-C9-O10-H22 56°; hydrogen bond O10-H···N2 1.98 Å	0.00
2	C1-N2-C4-C5 164°; N7-C8-C9-O10 167°; C8-C9-O10-H22 -73°; hydrogen bond O10-H···N2 2.21 Å	2.92
3	C1-N2-C4-C5 -179°; N7-C8-C9-O10 -64°; C8-C9-O10-H22 173°	3.08

**CN(C)[C@H]1C(=O)N[C@@H]1CO**

conformer	shape	ΔE (kcal/mol)
1	C1-N2-C4-C5 -168°; N7-C8-C9-O10 -52°; C8-C9-O10-H22 51°	0.00
2	C1-N2-C4-C5 -169°; N7-C8-C9-O10 68°; C8-C9-O10-H22 -177°	0.43
3	C1-N2-C4-C5 -168°; N7-C8-C9-O10 65°; C8-C9-O10-H22 -76°	0.80
4	C1-N2-C4-C5 68°; N7-C8-C9-O10 -177°; C8-C9-O10-H22 -180°	0.85
5	C1-N2-C4-C5 -48°; N7-C8-C9-O10 -53°; C8-C9-O10-H22 52°	1.17

**C#CCCOC(=O)/C=C/c1ccncc1**

conformer	shape	ΔE (kcal/mol)
1	C2-C3-C4-O5 -176°; C3-C4-O5-C6 -82°; C4-O5-C6-O7 0°; O5-C6-C8-C9 180°; C8-C9-C10-C11 -173°	0.00
2	C2-C3-C4-O5 179°; C3-C4-O5-C6 180°; C4-O5-C6-O7 0°; O5-C6-C8-C9 -179°; C8-C9-C10-C11 2°	0.24
3	C2-C3-C4-O5 -59°; C3-C4-O5-C6 -78°; C4-O5-C6-O7 -1°; O5-C6-C8-C9 -179°; C8-C9-C10-C11 9°	0.30
4	C2-C3-C4-O5 65°; C3-C4-O5-C6 -177°; C4-O5-C6-O7 -1°; O5-C6-C8-C9 180°; C8-C9-C10-C11 177°	0.57
5	C2-C3-C4-O5 175°; C3-C4-O5-C6 80°; C4-O5-C6-O7 0°; O5-C6-C8-C9 -1°; C8-C9-C10-C11 170°	0.69

**C#CCCOC(=O)/C=C\c1ccncc1**

conformer	shape	ΔE (kcal/mol)
1	C2-C3-C4-O5 65°; C3-C4-O5-C6 175°; C4-O5-C6-O7 -4°; O5-C6-C8-C9 -48°; C8-C9-C10-C11 -42°	0.00
2	C2-C3-C4-O5 -176°; C3-C4-O5-C6 -81°; C4-O5-C6-O7 1°; O5-C6-C8-C9 -176°; C8-C9-C10-C11 144°	0.51
3	C2-C3-C4-O5 -179°; C3-C4-O5-C6 176°; C4-O5-C6-O7 6°; O5-C6-C8-C9 41°; C8-C9-C10-C11 -138°	0.73
4	C2-C3-C4-O5 -59°; C3-C4-O5-C6 -79°; C4-O5-C6-O7 -1°; O5-C6-C8-C9 179°; C8-C9-C10-C11 -143°	0.85

**COc1ccncc1N(C)c1cc(F)c(N(C)O)c(CN)c1**

conformer	shape	ΔE (kcal/mol)
1	C1-O2-C3-C4 -3°; C7-C8-N9-C10 -99°; C8-N9-C11-C12 -24°; C13-C15-N16-C17 68°; C15-N16-O18-H36 62°	0.00
2	C1-O2-C3-C4 -2°; C7-C8-N9-C10 -112°; C8-N9-C11-C12 25°; C13-C15-N16-C17 -67°; C15-N16-O18-H36 -62°	0.50
3	C1-O2-C3-C4 -117°; C7-C8-N9-C10 -121°; C8-N9-C11-C12 -179°; C13-C15-N16-C17 28°; C15-N16-O18-H36 -78°; hydrogen bond O18-H···N21 1.93 Å	0.62
4	C1-O2-C3-C4 -4°; C7-C8-N9-C10 -100°; C8-N9-C11-C12 -25°; C13-C15-N16-C17 -69°; C15-N16-O18-H36 -63°	1.92
5	C1-O2-C3-C4 -1°; C7-C8-N9-C10 -113°; C8-N9-C11-C12 20°; C13-C15-N16-C17 64°; C15-N16-O18-H36 -113°	2.22

**Sc1ccc2c(CN[C@H]3CCC[C@H]4OCCC[C@H]43)cccc2c1**

conformer	shape	ΔE (kcal/mol)
1	H24-S1-C2-C3 178°; C5-C6-C7-N8 76°; C6-C7-N8-C9 -164°; C7-N8-C9-C10 170°; N8 on C9 equatorial; O14 on C13 equatorial; C17 on C18 axial; C12 on C13 axial; C9 on C18 equatorial	0.00
2	H24-S1-C2-C3 -26°; C5-C6-C7-N8 -68°; C6-C7-N8-C9 -180°; C7-N8-C9-C10 68°; N8 on C9 equatorial; O14 on C13 equatorial; C17 on C18 axial; C12 on C13 axial; C9 on C18 equatorial	0.38
3	H24-S1-C2-C3 22°; C5-C6-C7-N8 172°; C6-C7-N8-C9 -177°; C7-N8-C9-C10 168°; N8 on C9 equatorial; O14 on C13 equatorial; C17 on C18 axial; C12 on C13 axial; C9 on C18 equatorial	0.52
4	H24-S1-C2-C3 14°; C5-C6-C7-N8 170°; C6-C7-N8-C9 176°; C7-N8-C9-C10 66°; N8 on C9 equatorial; O14 on C13 equatorial; C17 on C18 axial; C12 on C13 axial; C9 on C18 equatorial	1.50
5	H24-S1-C2-C3 -14°; C5-C6-C7-N8 -111°; C6-C7-N8-C9 79°; C7-N8-C9-C10 152°; N8 on C9 equatorial; O14 on C13 equatorial; C17 on C18 axial; C12 on C13 axial; C9 on C18 equatorial	1.78